Tautomers (calculated, isolated molecules, 298.15 K, machine-learned potential, ±1.5 kJ/mol)

tautomer A    tautomer B    ΔH (A to B) (kJ/mol)  ΔG (A to B) (kJ/mol)
CN=C(S)CCC#N  CNC(S)=CCC#N  35                    38
CN=C(S)CCC#N  CNC(=S)CCC#N  -36                   -32
CN=C(S)CCN    CNC(S)=CCN    35                    34
CN=C(S)CCN    CNC(=S)CCN    -46                   -44